Distorted molecules, calculated positions (bohr) and forces (hartree/bohr, ±0.00018). Atoms in the order of the SMILES, hydrogens last

**O=C(O)CCC(=O)[C@@H](O)CCl**

Energy above the relaxed shape: 0.0209 hartree

{"atoms": ["O", "C", "O", "C", "C", "C", "O", "C", "O", "C", "Cl", "H", "H", "H", "H", "H", "H", "H", "H", "H"],
 "positions": [[2.671, -2.629, 1.255], [3.212, -1.028, 2.783], [4.48, -1.546, 4.922], [2.6, 1.736, 2.55], [1.02, 2.228, 0.217], [-1.54, 0.989, 0.434], [-2.462, 0.4, 2.442], [-2.959, 0.393, -1.995], [-2.002, 1.908, -3.96], [-2.688, -2.546, -2.322], [-4.174, -3.249, -5.37], [4.789, -3.344, 4.92], [4.377, 2.775, 2.484], [1.62, 2.313, 4.265], [1.947, 1.555, -1.489], [0.706, 4.249, -0.057], [-4.963, 0.763, -1.655], [-2.72, 1.296, -5.515], [-3.4, -3.532, -0.991], [-0.605, -2.869, -2.743]],
 "forces": [[0.0001, 0.0, 0.0001], [-0.0002, -0.0003, 0.0001], [0.0001, 0.0, 0.0001], [0.0001, 0.0003, -0.0002], [-0.0002, -0.0001, 0.0006], [-0.0007, 0.0019, -0.0016], [0.0, -0.0005, 0.0007], [-0.0077, -0.0135, 0.014], [-0.0001, -0.0122, 0.002], [0.0864, 0.0983, -0.1337], [0.0002, -0.003, 0.0134], [0.0, 0.0001, -0.0001], [0.0001, 0.0001, 0.0001], [0.0001, -0.0002, -0.0001], [0.0002, -0.0001, -0.0001], [0.0, 0.0, 0.0001], [0.0005, 0.0025, -0.0002], [-0.0003, -0.0005, -0.0006], [-0.0509, -0.0683, 0.0918], [-0.0278, -0.0045, 0.0137]]}

**NC(=O)[C@@H]1COC(=O)[C@@H]1C(=O)O**

Energy above the relaxed shape: 0.1442 hartree

{"atoms": ["N", "C", "O", "C", "C", "O", "C", "O", "C", "C", "O", "O", "H", "H", "H", "H", "H", "H", "H"],
 "positions": [[-2.338, -1.177, -3.782], [-0.472, -0.447, -2.764], [1.857, -2.014, -3.789], [0.431, 1.367, -1.113], [3.246, 1.858, -0.723], [4.013, 0.218, 1.331], [2.014, -0.51, 2.654], [2.119, -1.931, 4.435], [-0.34, 0.749, 1.613], [-2.844, -0.573, 2.112], [-4.715, -0.035, 0.93], [-2.87, -2.228, 3.982], [-3.777, -0.479, -2.748], [-2.652, -2.703, -4.867], [-0.549, 3.034, -1.81], [3.615, 3.799, -0.151], [4.368, 1.33, -2.351], [-0.493, 2.541, 2.643], [-1.146, -2.445, 4.635]],
 "forces": [[-0.1836, -0.0072, -0.0244], [0.3173, -0.1276, -0.0681], [-0.0929, 0.0668, 0.047], [-0.0285, 0.0615, 0.0458], [0.006, -0.0142, -0.0101], [-0.0029, 0.0024, 0.0008], [0.0038, -0.0015, -0.0025], [-0.0018, 0.0006, 0.0002], [-0.0011, 0.0073, 0.0123], [0.0039, -0.0027, 0.005], [-0.0011, 0.0002, -0.0047], [-0.0014, 0.0027, -0.0025], [-0.0333, -0.0034, -0.0113], [0.0169, -0.0009, -0.0008], [0.0025, 0.0174, 0.0109], [-0.0041, 0.0006, 0.001], [-0.0017, -0.001, -0.0004], [0.0003, -0.0007, 0.0014], [0.0017, -0.0004, 0.0002]]}

**C=CC/C(Br)=N/C**

Energy above the relaxed shape: 0.0721 hartree

{"atoms": ["C", "C", "C", "C", "Br", "N", "C", "H", "H", "H", "H", "H", "H", "H", "H"],
 "positions": [[-0.241, 5.458, -0.244], [-0.19, 3.18, 1.022], [1.699, 1.316, 0.821], [0.457, -1.013, -0.312], [-0.342, -1.136, -3.95], [0.058, -3.062, 1.054], [-1.357, -5.429, -0.186], [-1.667, 6.874, -0.047], [1.371, 5.551, -1.951], [-1.698, 2.868, 2.538], [3.271, 1.555, -0.373], [2.364, 0.583, 2.561], [0.332, -6.214, -1.32], [-1.676, -6.529, 1.689], [-2.959, -4.758, -0.852]],
 "forces": [[0.0577, -0.0558, -0.0377], [-0.0568, 0.094, 0.0201], [0.0011, -0.0655, -0.0256], [-0.0142, -0.0847, 0.0316], [0.0036, 0.0117, 0.01], [-0.0126, 0.0381, -0.0473], [0.1376, -0.0078, 0.0991], [-0.0036, 0.0041, 0.0], [-0.0473, 0.0083, 0.0497], [0.0226, 0.0019, -0.0233], [0.0201, 0.0232, -0.015], [0.0057, -0.0011, 0.0221], [-0.0452, 0.0033, 0.0073], [0.003, 0.0089, -0.0423], [-0.0718, 0.0214, -0.0486]]}

**C/N=C(\CC(F)F)Oc1ccccc1**

Energy above the relaxed shape: 0.0617 hartree

{"atoms": ["C", "N", "C", "C", "C", "F", "F", "O", "C", "C", "C", "C", "C", "C", "H", "H", "H", "H", "H", "H", "H", "H", "H", "H", "H"],
 "positions": [[-2.371, -3.878, 3.246], [-1.628, -1.5, 1.745], [0.809, -1.145, 1.699], [2.899, -2.474, 2.844], [4.618, -3.633, 0.902], [3.2, -5.451, -0.298], [6.471, -5.106, 1.967], [1.672, 0.817, 0.356], [-0.041, 2.257, -1.034], [-0.609, 4.679, -0.403], [-2.202, 5.986, -1.71], [-3.339, 5.162, -4.072], [-2.694, 2.702, -4.617], [-1.085, 1.149, -3.404], [-1.269, -5.482, 2.749], [-4.355, -4.092, 2.783], [-2.341, -3.442, 5.251], [4.28, -1.093, 3.688], [2.469, -3.912, 4.223], [5.387, -2.389, -0.656], [0.292, 5.412, 1.364], [-2.629, 7.918, -1.22], [-4.422, 6.336, -5.084], [-3.431, 1.892, -6.484], [-0.434, -0.716, -3.785]],
 "forces": [[-0.0163, 0.0502, -0.0135], [0.0438, -0.0345, 0.0262], [-0.0784, 0.0094, -0.0113], [0.0648, 0.0088, 0.0185], [-0.005, -0.0361, -0.0296], [-0.0072, 0.0023, -0.0126], [0.0006, 0.0259, 0.0037], [0.0144, 0.0273, -0.0112], [-0.0133, -0.0572, -0.0626], [0.0714, -0.0379, 0.0905], [-0.085, 0.0732, -0.097], [0.0721, -0.0384, 0.1035], [-0.0384, -0.0218, -0.0984], [0.0456, 0.0345, 0.1005], [0.0068, -0.0132, -0.0027], [0.0001, -0.0098, -0.002], [0.0064, -0.0026, 0.0028], [-0.0216, -0.0057, 0.0034], [-0.0059, -0.0015, 0.0014], [-0.0043, -0.01, 0.0263], [-0.011, -0.0044, -0.0183], [0.001, 0.0028, 0.0066], [-0.0403, 0.0354, -0.038], [0.0066, 0.0127, 0.0265], [-0.0067, -0.0095, -0.0128]]}

**COC(=O)CNC(=O)CC(C)=O**

Energy above the relaxed shape: 0.0217 hartree

{"atoms": ["C", "O", "C", "O", "C", "N", "C", "O", "C", "C", "C", "O", "H", "H", "H", "H", "H", "H", "H", "H", "H", "H", "H"],
 "positions": [[3.922, 0.064, 6.008], [1.407, -0.902, 5.532], [0.574, -0.117, 3.289], [1.669, 1.06, 1.715], [-2.149, -1.124, 2.888], [-2.965, -0.849, 0.327], [-1.747, -2.14, -1.487], [-0.335, -3.975, -1.08], [-2.143, -1.131, -4.149], [-1.43, 1.701, -4.293], [1.169, 2.274, -5.222], [-2.766, 3.17, -3.439], [4.38, -0.56, 7.972], [3.92, 2.091, 6.021], [5.332, -0.698, 4.701], [-3.386, -0.297, 4.137], [-2.112, -3.164, 3.348], [-3.583, 0.911, -0.114], [-4.25, -1.249, -4.656], [-1.13, -2.296, -5.45], [2.617, 1.289, -4.006], [1.428, 1.511, -7.119], [1.596, 4.341, -5.192]],
 "forces": [[0.0073, -0.0193, 0.0331], [0.0213, 0.0154, -0.0061], [-0.0428, -0.0256, -0.0041], [0.0163, 0.0121, -0.0022], [0.0404, -0.0402, -0.0183], [-0.0079, 0.0175, 0.0142], [0.0305, -0.0261, -0.0132], [-0.0239, 0.0268, -0.0018], [-0.0384, 0.0063, -0.0072], [0.0753, -0.0954, -0.0296], [0.0281, 0.0079, 0.0017], [-0.0801, 0.0919, 0.0452], [-0.0039, 0.0025, -0.0183], [-0.0006, 0.0089, -0.0062], [-0.0081, 0.0026, 0.0004], [-0.029, 0.0235, 0.027], [0.002, 0.0106, -0.0015], [-0.0002, -0.0064, -0.0061], [0.0292, 0.0019, 0.0089], [0.0087, -0.0066, -0.0053], [-0.0177, 0.008, -0.0093], [0.0003, 0.0016, -0.0007], [-0.007, -0.018, -0.0006]]}

**O=[N+]([O-])O[C@@H]1C[C@@H]([N+](=O)[O-])CO1**

Energy above the relaxed shape: 0.0111 hartree

{"atoms": ["O", "N", "O", "O", "C", "C", "C", "N", "O", "O", "C", "O", "H", "H", "H", "H", "H", "H"],
 "positions": [[1.598, -4.497, 6.047], [0.942, -4.326, 3.898], [-0.196, -5.92, 2.591], [1.782, -2.128, 2.631], [0.621, -1.656, 0.243], [1.991, 0.583, -0.865], [-0.096, 2.517, -1.124], [-1.219, 2.608, -3.765], [-0.583, 0.988, -5.301], [-2.673, 4.373, -4.245], [-2.119, 1.627, 0.601], [-1.984, -1.139, 0.461], [0.745, -3.447, -0.895], [3.467, 1.293, 0.451], [2.867, 0.134, -2.734], [0.488, 4.459, -0.77], [-3.978, 2.233, 0.128], [-1.638, 2.217, 2.588]],
 "forces": [[-0.0009, 0.0108, -0.0027], [-0.0168, -0.0459, -0.034], [0.0175, 0.0335, 0.0247], [0.0016, 0.0106, 0.0173], [-0.0138, -0.054, -0.0182], [0.0166, 0.0073, -0.01], [0.003, 0.0174, -0.0162], [0.0013, 0.0056, -0.0224], [-0.0045, 0.0062, 0.0103], [0.0113, -0.0154, 0.0119], [0.0073, -0.0205, 0.0413], [0.0168, 0.0293, -0.0013], [0.0006, 0.0203, 0.0112], [-0.0106, -0.0056, -0.0091], [-0.0081, 0.0036, 0.0189], [-0.0018, -0.0022, 0.0001], [-0.0129, 0.0026, -0.0038], [-0.0065, -0.0039, -0.018]]}